Enthalpies of homolysis, calculated (isolated molecules, 298.15 K, ±2 kJ/mol)

**COC(=O)CC(=O)N(C)CCC(=O)O**

bond: radicals formed, enthalpy of homolysis (kJ/mol)
C-C: [CH2]N(C)C(=O)CC(=O)OC + [CH2]C(=O)O, 333
C-C: [CH2]C(=O)OC + CN([C]=O)CCC(=O)O, 335
C-C: CO[C]=O + [CH2]C(=O)N(C)CCC(=O)O, 369
C-O: [CH3] + CN(CCC(=O)O)C(=O)CC([O])=O, 371
C-N: COC(=O)CC(=O)[N]CCC(=O)O + [CH3], 377
C-N: C[N]C(=O)CC(=O)OC + [CH2]CC(=O)O, 381
C-N: COC(=O)C[C]=O + C[N]CCC(=O)O, 384
C-H: [CH2]N(CCC(=O)O)C(=O)CC(=O)OC + [H], 386
C-C: [CH2]CN(C)C(=O)CC(=O)OC + O=[C]O, 392
C-H: COC(=O)[CH]C(=O)N(C)CCC(=O)O + [H], 394
C-H: COC(=O)CC(=O)N(C)C[CH]C(=O)O + [H], 397
C-H: COC(=O)CC(=O)N(C)[CH]CC(=O)O + [H], 399
C-H: [CH2]OC(=O)CC(=O)N(C)CCC(=O)O + [H], 414
C-O: C[O] + CN(CCC(=O)O)C(=O)C[C]=O, 422
O-H: COC(=O)CC(=O)N(C)CCC([O])=O + [H], 456
C-O: COC(=O)CC(=O)N(C)CC[C]=O + [OH], 458

**COC(=O)CC(=O)N(C)CCN**

C-C: [CH2]N(C)C(=O)CC(=O)OC + [CH2]N, 324
C-C: [CH2]C(=O)OC + CN([C]=O)CCN, 342
C-N: [CH2]CN(C)C(=O)CC(=O)OC + [NH2], 369
C-N: COC(=O)CC(=O)[N]CCN + [CH3], 370
C-O: [CH3] + CN(CCN)C(=O)CC([O])=O, 372
C-C: CO[C]=O + [CH2]C(=O)N(C)CCN, 379
C-N: COC(=O)C[C]=O + C[N]CCN, 388
C-H: COC(=O)CC(=O)N(C)C[CH]N + [H], 389
C-N: C[N]C(=O)CC(=O)OC + [CH2]CN, 389
C-H: [CH2]N(CCN)C(=O)CC(=O)OC + [H], 390
C-H: COC(=O)[CH]C(=O)N(C)CCN + [H], 396
C-H: COC(=O)CC(=O)N(C)[CH]CN + [H], 404
C-H: [CH2]OC(=O)CC(=O)N(C)CCN + [H], 421
N-H: COC(=O)CC(=O)N(C)CC[NH] + [H], 423
C-O: C[O] + CN(CCN)C(=O)C[C]=O, 428

**COC(=O)CC(=O)N(C)CCO**

C-C: [CH2]N(C)C(=O)CC(=O)OC + [CH2]O, 343
C-C: [CH2]C(=O)OC + CN([C]=O)CCO, 344
C-N: COC(=O)CC(=O)[N]CCO + [CH3], 369
C-C: CO[C]=O + [CH2]C(=O)N(C)CCO, 374
C-O: [CH3] + CN(CCO)C(=O)CC([O])=O, 375
C-N: COC(=O)C[C]=O + C[N]CCO, 385
C-H: COC(=O)CC(=O)N(C)C[CH]O + [H], 390
C-N: C[N]C(=O)CC(=O)OC + [CH2]CO, 390
C-H: [CH2]N(CCO)C(=O)CC(=O)OC + [H], 391
C-H: COC(=O)CC(=O)N(C)[CH]CO + [H], 401
C-O: [CH2]CN(C)C(=O)CC(=O)OC + [OH], 405
C-H: COC(=O)[CH]C(=O)N(C)CCO + [H], 407
C-H: [CH2]OC(=O)CC(=O)N(C)CCO + [H], 419
C-O: C[O] + CN(CCO)C(=O)C[C]=O, 424
O-H: COC(=O)CC(=O)N(C)CC[O] + [H], 447

**COC(=O)CC(=O)N(C)CCl**

C-Cl: [CH2]N(C)C(=O)CC(=O)OC + [Cl], 331
C-C: [CH2]C(=O)OC + CN([C]=O)CCl, 342
C-C: CO[C]=O + [CH2]C(=O)N(C)CCl, 373
C-O: [CH3] + CN(CCl)C(=O)CC([O])=O, 373
C-N: C[N]C(=O)CC(=O)OC + [CH2]Cl, 380
C-N: COC(=O)CC(=O)[N]CCl + [CH3], 385
C-N: COC(=O)C[C]=O + C[N]CCl, 390
C-H: [CH2]N(CCl)C(=O)CC(=O)OC + [H], 401
C-H: COC(=O)CC(=O)N(C)[CH]Cl + [H], 401
C-H: COC(=O)[CH]C(=O)N(C)CCl + [H], 402
C-H: [CH2]OC(=O)CC(=O)N(C)CCl + [H], 418
C-O: C[O] + CN(CCl)C(=O)C[C]=O, 422